Heats of reaction, computed (isolated molecules, 298.15 K, from a machine-learned potential, ±0.03 eV)

| reaction | ΔH (eV) | ΔG (eV) | log10 K |
| --- | --- | --- | --- |
| CCC1CCC(N)C1 + chlorine (ClCl) ⇌ CC(Cl)C1CCC(N)C1 + hydrogen chloride (Cl) | -1.435 | -1.397 | 23.6 |
| CSCC#CCCN + methane (C) ⇌ CC#CCSC + ethylamine (CCN) | 0.161 | 0.033 | -0.6 |